Tautomers (computed, isolated molecules, 298.15 K, machine-learned potential, ±0.6 kcal/mol)

| tautomer A | tautomer B | ΔH (A to B) (kcal/mol) | ΔG (A to B) (kcal/mol) | B at equilibrium (%) |
| --- | --- | --- | --- | --- |
| C#CCC(O)CC(=O)CC1CO1 | C#CCC(O)C=C(O)CC1CO1 | 9.2 | 9.4 | <1 |
| C#CCC(O)CC(=O)CC1CO1 | C#CCC(O)CC(O)=CC1CO1 | 6.5 | 7.4 | <1 |
| C#CCC(O)CC(=O)COC(C)=O | C#CCC(O)C=C(O)COC(C)=O | 10.3 | 10.3 | <1 |
| C#CCC(O)CC(=O)COC(C)=O | C#CCC(O)C=C(O)COC(=C)O | 37.7 | 38.2 | <1 |
| C#CCC(O)CC(=O)COC(C)=O | C#CCC(O)CC(O)=COC(C)=O | 10.5 | 10.3 | <1 |
| C#CCC(O)CC(=O)COC(C)=O | C#CCC(O)CC(=O)COC(=C)O | 28.5 | 29.0 | <1 |